Electron affinities of radicals (calculated, isolated molecules, 298.15 K, ±0.5 kcal/mol)

radical: anion | electron affinity (kcal/mol)
C#Cc1cncc(S([CH2])(=O)=O)c1: C#Cc1cncc(S([CH2-])(=O)=O)c1 | 62.4
[C]#Cc1cncc(S(C)(=O)=O)c1: [C-]#Cc1cncc(S(C)(=O)=O)c1 | 88.5